**Tautomers, calculated (gas phase, 298.15 K, machine-learned potential, ±0.4 kcal/mol)**

| tautomer A | tautomer B | ΔH (A to B) (kcal/mol) | ΔG (A to B) (kcal/mol) |
| --- | --- | --- | --- |
| C=C(O)c1ccccn1 | CC(=O)c1ccccn1 | -8.2 | -9.1 |
| CC(C)=C1C=CC=CN1 | CC(C)c1ccccn1 | -22.6 | -21.5 |
| CC=C1NC=CC=C1O | CCc1ncccc1O | -20.5 | -20.1 |
| C=CC1NC=CCC1=O | CCc1ncccc1O | -29.4 | -29.0 |
| C=CC1NC=CC=C1O | CCc1ncccc1O | -35.9 | -35.7 |
| CCC1=NC=CCC1=O | CCc1ncccc1O | -19.1 | -18.4 |
| CSC1=NC=CCC1=O | CSc1ncccc1O | -18.4 | -18.0 |
| Cc1ccc[nH]c1=S | Cc1cccnc1S | -0.5 | -0.9 |
| C=C1NC=CC=C1Br | Cc1ncccc1Br | -22.6 | -22.6 |
| C=C1NC=CC=C1CO | Cc1ncccc1CO | -21.0 | -21.5 |
| C=C1NC=CC=C1F | Cc1ncccc1F | -22.4 | -22.9 |